**Conformers, calculated (isolated molecules, atoms numbered as in the SMILES, hydrogens last, ±0.4 kJ/mol)**

CCS[C@H]1[C@H]2CCC[C@H]2N[C@H]1OC(F)(F)F:

conformer: shape | ΔE (kJ/mol)
1: C1-C2-S3-C4 -174°; C2-S3-C4-C5 172°; N10-C11-O12-C13 -98°; C11-O12-C13-F14 54° | 0.00
2: C1-C2-S3-C4 -69°; C2-S3-C4-C5 94°; N10-C11-O12-C13 -93°; C11-O12-C13-F14 175° | 0.14
3: C1-C2-S3-C4 177°; C2-S3-C4-C5 75°; N10-C11-O12-C13 -91°; C11-O12-C13-F14 175° | 0.26
4: C1-C2-S3-C4 67°; C2-S3-C4-C5 70°; N10-C11-O12-C13 -91°; C11-O12-C13-F14 -64° | 0.69
5: C1-C2-S3-C4 178°; C2-S3-C4-C5 72°; N10-C11-O12-C13 -90°; C11-O12-C13-F14 56° | 2.58

CCS[C@H]1[C@H]2CCC[C@@H]2N[C@H]1OC(F)(F)F:

1: C1-C2-S3-C4 179°; C2-S3-C4-C5 77°; N10-C11-O12-C13 -100°; C11-O12-C13-F14 175° | 0.00
2: C1-C2-S3-C4 -179°; C2-S3-C4-C5 171°; N10-C11-O12-C13 -93°; C11-O12-C13-F14 -65° | 2.45
3: C1-C2-S3-C4 -67°; C2-S3-C4-C5 108°; N10-C11-O12-C13 -147°; C11-O12-C13-F14 -172° | 6.81